Geometry (calculated, isolated molecules, Å, at the energy minimum)

50
C15H31NO2Si
H 3.4432 0.3469 -1.9551
C 0.9704 -1.4444 -3.2120
O -1.3688 2.8726 1.6197
H -2.8463 0.5668 -1.0033
C -2.1406 1.2817 -0.5889
C -0.5547 -1.6818 1.3198
N -2.4116 0.2548 1.5973
C -0.5798 -0.6309 0.1796
H 0.0822 2.2149 0.3493
H -3.0607 1.0180 1.7362
Si 1.7585 -1.4397 -1.5087
H 2.8997 -0.2293 0.5935
H 2.4441 -3.2266 0.0765
C 0.4182 1.4772 2.3159
H 2.5690 -3.7653 -1.5952
C -0.5231 1.8146 1.1736
H -1.9685 0.1339 2.5027
H 0.0934 -2.0837 -3.2841
H 4.1648 -0.9232 -0.9672
O -1.7599 -2.4016 1.4772
H 1.7636 -1.0363 1.6186
H -2.5507 4.3590 0.9422
H 2.4875 1.0031 2.6428
H -2.3563 -1.4787 -0.7523
C -1.3050 -1.3227 -0.9809
C 1.8001 1.1041 1.8001
H 0.8921 0.6552 -0.7691
H 0.9959 -3.7173 -0.8029
C -1.9919 3.5227 0.5269
H 0.6802 -0.4382 -3.5216
C 1.9501 -3.1984 -0.8965
H -1.2272 -0.7551 -1.9046
H 0.4950 2.3728 2.9327
C 1.8761 -0.1711 0.9643
H -1.4047 1.5033 -1.3676
C -2.8886 2.5648 -0.2288
C -1.3951 0.6617 0.6086
C 3.4769 -0.7323 -1.7901
H 0.2054 -2.4244 1.0758
H -1.2182 3.9217 -0.1425
H 1.7082 -1.8048 -3.9318
C 0.8967 -0.3045 -0.2312
H -0.2597 -1.2283 2.2698
H -0.8738 -2.3100 -1.1446
H -2.4503 -1.7273 1.5429
H -3.2584 3.0421 -1.1380
H 3.9060 -1.1862 -2.6855
H 0.0148 0.6928 2.9592
H 2.1698 1.9410 1.1997
H -3.7676 2.3365 0.3779
SMILES: C[C@@]1(CO)[C@H]([Si](C)(C)C)CCC[C@@H]2OCCC[C@]21N

23
C9H12OSi
Si -1.8226 0.3937 1.3589
C 0.7872 -0.6367 1.7046
O 0.8038 0.4300 2.6709
H -0.3505 -1.1378 3.5255
H 1.8286 2.2893 -2.1248
H -2.9654 0.1010 0.4694
H 0.9656 1.1617 -4.1540
C 1.1830 1.4272 -2.0333
C 0.6973 0.7960 -3.1734
H 1.2126 1.4600 0.1114
H -0.7311 -1.6896 0.6474
C -0.3733 -0.6600 0.7417
C 0.0104 -0.1598 -0.6298
H -2.2095 0.0418 2.7401
H 1.7630 -0.8217 1.2665
C -0.4755 -0.7823 -1.7799
H 1.4712 -1.3147 3.6850
C 0.6325 -0.9158 3.1298
H -0.5180 -0.8072 -3.9227
C 0.8387 0.9566 -0.7715
C -0.1357 -0.3095 -3.0425
H -1.4913 1.8239 1.2646
H -1.1210 -1.6463 -1.6839
SMILES: [SiH3][C@@H](c1ccccc1)[C@@H]1CO1